**Bond lengths and angles (computed, isolated molecules, atoms numbered as in the SMILES, hydrogens last)**

NC[C@@H]1C[C@H]1C(=O)O

bond   length (Å)
N1-C2  1.458
C2-C3  1.507
C3-C4  1.485
C4-C5  1.514
C5-C6  1.473
C6=O7  1.206
C6-O8  1.350
C5-C3  1.514

angle     value (degrees)
N1-C2-C3  115.6
C2-C3-C4  120.5
C2-C3-C5  117.9
C4-C3-C5  60.6
C3-C4-C5  60.6
C4-C5-C6  116.8
C4-C5-C3  58.7
C6-C5-C3  116.8
C5-C6-O7  125.4
C5-C6-O8  112.1
O7-C6-O8  122.5

C=C/C=C/[C@@H]1C[C@@H]1OC

bond   length (Å)
C1=C2  1.339
C2-C3  1.451
C3=C4  1.342
C4-C5  1.468
C5-C6  1.523
C6-C7  1.480
C7-O8  1.388
O8-C9  1.416
C7-C5  1.517

angle     value (degrees)
C1-C2-C3  124.0
C2-C3-C4  123.3
C3-C4-C5  124.3
C4-C5-C6  118.8
C4-C5-C7  119.5
C6-C5-C7  58.3
C5-C6-C7  60.6
C6-C7-O8  116.4
C6-C7-C5  61.1
O8-C7-C5  118.9
C7-O8-C9  111.2

C=C/C=C\[C@@H]1C[C@@H]1OC

bond   length (Å)
C1=C2  1.339
C2-C3  1.453
C3=C4  1.345
C4-C5  1.469
C5-C6  1.524
C6-C7  1.479
C7-O8  1.387
O8-C9  1.416
C7-C5  1.518

angle     value (degrees)
C1-C2-C3  123.2
C2-C3-C4  126.1
C3-C4-C5  126.4
C4-C5-C6  118.1
C4-C5-C7  119.1
C6-C5-C7  58.2
C5-C6-C7  60.7
C6-C7-O8  116.6
C6-C7-C5  61.1
O8-C7-C5  119.1
C7-O8-C9  111.2